Bond strengths, computed (gas phase, 298.15 K, from a machine-learned potential, ±0.5 kcal/mol)

CN(C)COC(=O)CF

bond	radicals formed	bond dissociation enthalpy (kcal/mol)
C-N	[CH3] + C[N]COC(=O)CF	82.0
C-N	C[N]C + [CH2]OC(=O)CF	84.2
C-O	[CH2]N(C)C + [O]C(=O)CF	87.5
C-C	CN(C)CO[C]=O + [CH2]F	88.8
C-H	CN(C)COC(=O)[CH]F + [H]	93.5
C-H	[CH2]N(C)COC(=O)CF + [H]	94.3
C-H	CN(C)[CH]OC(=O)CF + [H]	96.1
C-O	CN(C)C[O] + O=[C]CF	99.4
C-F	[CH2]C(=O)OCN(C)C + [F]	104.4

CC1CC(C=O)C(=O)O1

bond	radicals formed	bond dissociation enthalpy (kcal/mol)
C-C	CC1C[CH]C(=O)O1 + [CH]=O	77.6
C-H	CC1C[C](C=O)C(=O)O1 + [H]	88.3
C-C	[CH3] + O=CC1C[CH]OC1=O	90.7
C-H	CC1CC([C]=O)C(=O)O1 + [H]	91.8
C-H	C[C]1CC(C=O)C(=O)O1 + [H]	96.4
C-H	CC1[CH]C(C=O)C(=O)O1 + [H]	100.3
C-H	[CH2]C1CC(C=O)C(=O)O1 + [H]	103.2

CC(=O)CC1NC(=O)C1C1CO1

bond	radicals formed	bond dissociation enthalpy (kcal/mol)
C-C	C[C]=O + [CH2]C1NC(=O)C1C1CO1	84.6
C-C	[CH3] + O=[C]CC1NC(=O)C1C1CO1	86.0
C-C	[CH2]C(C)=O + O=C1N[CH]C1C1CO1	86.3
C-H	CC(=O)[CH]C1NC(=O)C1C1CO1 + [H]	93.4
C-H	[CH2]C(=O)CC1NC(=O)C1C1CO1 + [H]	96.4
C-H	CC(=O)CC1NC(=O)[C]1C1CO1 + [H]	97.2
C-H	CC(=O)C[C]1NC(=O)C1C1CO1 + [H]	97.5
C-C	CC(=O)CC1[CH]C(=O)N1 + [CH]1CO1	98.0
C-H	CC(=O)CC1NC(=O)C1[C]1CO1 + [H]	101.9
C-H	CC(=O)CC1NC(=O)C1C1[CH]O1 + [H]	104.6
N-H	CC(=O)CC1[N]C(=O)C1C1CO1 + [H]	109.9

CC(C)c1cccc(CCCN)c1

bond	radicals formed	bond dissociation enthalpy (kcal/mol)
C-C	[CH3] + C[CH]c1cccc(CCCN)c1	77.4
C-C	[CH2]c1cccc(C(C)C)c1 + [CH2]CN	77.9
C-C	[CH2]Cc1cccc(C(C)C)c1 + [CH2]N	83.1
C-N	[CH2]CCc1cccc(C(C)C)c1 + [NH2]	86.0
C-H	C[C](C)c1cccc(CCCN)c1 + [H]	86.9
C-H	CC(C)c1cccc([CH]CCN)c1 + [H]	88.5
C-H	CC(C)c1cccc(CC[CH]N)c1 + [H]	91.9
C-H	CC(C)c1cccc(C[CH]CN)c1 + [H]	99.2
N-H	CC(C)c1cccc(CCC[NH])c1 + [H]	99.3
C-C	C[CH]C + NCCCc1c[c]ccc1	100.4
C-H	[CH2]C(C)c1cccc(CCCN)c1 + [H]	101.5
C-C	CC(C)c1c[c]ccc1 + [CH2]CCN	103.1
C-H	CC(C)c1[c]c(CCCN)ccc1 + [H]	111.6
C-H	CC(C)c1[c]ccc(CCCN)c1 + [H]	112.1
C-H	CC(C)c1c[c]cc(CCCN)c1 + [H]	112.1
C-H	CC(C)c1cc[c]c(CCCN)c1 + [H]	112.3

C=CC(CN)CC(C=C)OC(F)(F)F

bond	radicals formed	bond dissociation enthalpy (kcal/mol)
C-C	C=C[CH]CC(C=C)OC(F)(F)F + [CH2]N	67.9
C-C	[CH2]C(C=C)CN + C=C[CH]OC(F)(F)F	75.5
C-C	C=C[CH]CN + [CH2]C(C=C)OC(F)(F)F	77.8
C-H	C=C[C](CN)CC(C=C)OC(F)(F)F + [H]	83.7
C-O	C=C[CH]CC(C=C)CN + [O]C(F)(F)F	85.3
C-N	[CH2]C(C=C)CC(C=C)OC(F)(F)F + [NH2]	85.9
C-H	C=C[C](CC(C=C)CN)OC(F)(F)F + [H]	85.9
C-H	C=CC([CH]N)CC(C=C)OC(F)(F)F + [H]	92.0
N-H	C=CC(C[NH])CC(C=C)OC(F)(F)F + [H]	99.1
C-C	[CH]=C + C=CC(C[CH]CN)OC(F)(F)F	99.3
C-C	C=CC(CN)C[CH]OC(F)(F)F + [CH]=C	99.7
C-H	C=CC([CH]C(C=C)OC(F)(F)F)CN + [H]	100.4
C-O	C=CC([O])CC(C=C)CN + F[C](F)F	105.6
C-H	C=[C]C(CN)CC(C=C)OC(F)(F)F + [H]	107.3
C-H	C=[C]C(CC(C=C)CN)OC(F)(F)F + [H]	109.4
C-H	[CH]=CC(CN)CC(C=C)OC(F)(F)F + [H]	111.3
C-H	[CH]=CC(CC(C=C)CN)OC(F)(F)F + [H]	111.9
C-F	C=CC(CN)CC(C=C)O[C](F)F + [F]	127.5

C=Cc1cc(OC(C)=O)ccc1C(F)(F)F

bond	radicals formed	bond dissociation enthalpy (kcal/mol)
C-O	C=Cc1cc([O])ccc1C(F)(F)F + C[C]=O	78.5
C-C	C=Cc1cc(O[C]=O)ccc1C(F)(F)F + [CH3]	93.7
C-H	[CH2]C(=O)Oc1ccc(C(F)(F)F)c(C=C)c1 + [H]	98.5
C-O	C=Cc1c[c]ccc1C(F)(F)F + CC([O])=O	100.3
C-H	C=[C]c1cc(OC(C)=O)ccc1C(F)(F)F + [H]	102.8
C-C	C=Cc1[c]ccc(OC(C)=O)c1 + F[C](F)F	109.7
C-H	[CH]=Cc1cc(OC(C)=O)ccc1C(F)(F)F + [H]	111.5
C-H	C=Cc1[c]c(OC(C)=O)ccc1C(F)(F)F + [H]	112.8
C-H	C=Cc1cc(OC(C)=O)c[c]c1C(F)(F)F + [H]	114.2
C-H	C=Cc1cc(OC(C)=O)[c]cc1C(F)(F)F + [H]	115.6
C-C	[CH]=C + CC(=O)Oc1c[c]c(C(F)(F)F)cc1	116.0
C-F	C=Cc1cc(OC(C)=O)ccc1[C](F)F + [F]	120.2

FC(F)(F)OC1CN1

bond	radicals formed	bond dissociation enthalpy (kcal/mol)
C-O	F[C](F)F + [O]C1CN1	89.4
N-H	FC(F)(F)OC1C[N]1 + [H]	97.4
C-H	FC(F)(F)O[C]1CN1 + [H]	104.6
C-H	FC(F)(F)OC1[CH]N1 + [H]	104.7
C-O	[O]C(F)(F)F + [CH]1CN1	105.1
C-F	[F] + F[C](F)OC1CN1	127.5

COC(=O)CC#CCC=O

bond	radicals formed	bond dissociation enthalpy (kcal/mol)
C-C	[CH2]C#CCC(=O)OC + [CH]=O	71.4
C-C	CO[C]=O + [CH2]C#CCC=O	80.5
C-H	COC(=O)CC#C[CH]C=O + [H]	82.5
C-H	COC(=O)[CH]C#CCC=O + [H]	85.2
C-O	[CH3] + [O]C(=O)CC#CCC=O	88.2
C-H	COC(=O)CC#CC[C]=O + [H]	90.3
C-H	[CH2]OC(=O)CC#CCC=O + [H]	99.8
C-O	C[O] + O=[C]CC#CCC=O	100.3
C-C	[C]#CCC(=O)OC + [CH2]C=O	117.3
C-C	[CH2]C(=O)OC + [C]#CCC=O	119.4